Conformers (calculated, isolated molecules, atoms numbered as in the SMILES, hydrogens last, machine-learned potential, ±0.1 kcal/mol)

OCC[C@H]1C[C@@H]2SNC[C@H]2S1:

conformer,shape,ΔE (kcal/mol)
1,H12-O1-C2-C3 174°; O1-C2-C3-C4 -61°; C2-C3-C4-C5 -179°,0.00
2,H12-O1-C2-C3 44°; O1-C2-C3-C4 -76°; C2-C3-C4-C5 -55°,0.21
3,H12-O1-C2-C3 84°; O1-C2-C3-C4 -59°; C2-C3-C4-C5 -177°,0.47
4,H12-O1-C2-C3 179°; O1-C2-C3-C4 72°; C2-C3-C4-C5 -59°,0.92
5,H12-O1-C2-C3 -178°; O1-C2-C3-C4 -66°; C2-C3-C4-C5 81°,1.01

OCC[C@H]1C[C@@H]2SNC[C@@H]2S1:

conformer,shape,ΔE (kcal/mol)
1,H12-O1-C2-C3 174°; O1-C2-C3-C4 -62°; C2-C3-C4-C5 179°,0.00
2,H12-O1-C2-C3 -69°; O1-C2-C3-C4 70°; C2-C3-C4-C5 170°,0.80
3,H12-O1-C2-C3 -177°; O1-C2-C3-C4 -69°; C2-C3-C4-C5 72°,0.81
4,H12-O1-C2-C3 -78°; O1-C2-C3-C4 54°; C2-C3-C4-C5 -87°,1.40
5,H12-O1-C2-C3 61°; O1-C2-C3-C4 175°; C2-C3-C4-C5 65°,1.48